Computed proton affinities (gas phase, 298.15 K, from a machine-learned potential, ±0.4 kcal/mol)

C#CCOCCC

{"ion_formed": "C#CC[OH+]CCC", "atom": "O", "proton_affinity_kcal_per_mol": 194.0}

C#CCOCCO

{"ion_formed": "C#CC[OH+]CCO", "atom": "O", "proton_affinity_kcal_per_mol": 197.9}
{"ion_formed": "C#CCOCC[OH2+]", "atom": "O", "proton_affinity_kcal_per_mol": 194.3}

C#CCOCCl

{"ion_formed": "C#CC[OH+]CCl", "atom": "O", "proton_affinity_kcal_per_mol": 179.2}

C#CCOCN

{"ion_formed": "C#CCOC[NH3+]", "atom": "N", "proton_affinity_kcal_per_mol": 216.2}